Enthalpies of homolysis, calculated (gas phase, 298.15 K, from a machine-learned potential, ±0.6 kcal/mol)

**CSCNC(=O)c1cccc(CO)c1**

{"bond": "C-S", "radicals_formed": "C[S] + [CH2]NC(=O)c1cccc(CO)c1", "enthalpy_of_homolysis_kcal_per_mol": 67.0}
{"bond": "C-S", "radicals_formed": "methyl radical ([CH3]) + O=C(NC[S])c1cccc(CO)c1", "enthalpy_of_homolysis_kcal_per_mol": 75.1}
{"bond": "C-O", "radicals_formed": "[CH2]c1cccc(C(=O)NCSC)c1 + hydroxyl radical ([OH])", "enthalpy_of_homolysis_kcal_per_mol": 81.5}
{"bond": "C-H", "radicals_formed": "CSCNC(=O)c1cccc([CH]O)c1 + hydrogen atom ([H])", "enthalpy_of_homolysis_kcal_per_mol": 82.9}
{"bond": "C-N", "radicals_formed": "[CH2]SC + [NH]C(=O)c1cccc(CO)c1", "enthalpy_of_homolysis_kcal_per_mol": 87.8}
{"bond": "C-H", "radicals_formed": "CS[CH]NC(=O)c1cccc(CO)c1 + hydrogen atom ([H])", "enthalpy_of_homolysis_kcal_per_mol": 91.3}
{"bond": "C-H", "radicals_formed": "[CH2]SCNC(=O)c1cccc(CO)c1 + hydrogen atom ([H])", "enthalpy_of_homolysis_kcal_per_mol": 94.3}
{"bond": "C-N", "radicals_formed": "CSC[NH] + O=[C]c1cccc(CO)c1", "enthalpy_of_homolysis_kcal_per_mol": 96.5}
{"bond": "C-C", "radicals_formed": "CSCNC(=O)c1c[c]ccc1 + [CH2]O", "enthalpy_of_homolysis_kcal_per_mol": 99.3}
{"bond": "C-C", "radicals_formed": "CSCN[C]=O + OCc1c[c]ccc1", "enthalpy_of_homolysis_kcal_per_mol": 101.3}
{"bond": "O-H", "radicals_formed": "CSCNC(=O)c1cccc(C[O])c1 + hydrogen atom ([H])", "enthalpy_of_homolysis_kcal_per_mol": 104.9}
{"bond": "N-H", "radicals_formed": "CSC[N]C(=O)c1cccc(CO)c1 + hydrogen atom ([H])", "enthalpy_of_homolysis_kcal_per_mol": 105.6}
{"bond": "C-H", "radicals_formed": "CSCNC(=O)c1[c]ccc(CO)c1 + hydrogen atom ([H])", "enthalpy_of_homolysis_kcal_per_mol": 110.9}
{"bond": "C-H", "radicals_formed": "CSCNC(=O)c1[c]c(CO)ccc1 + hydrogen atom ([H])", "enthalpy_of_homolysis_kcal_per_mol": 111.3}
{"bond": "C-H", "radicals_formed": "CSCNC(=O)c1cc[c]c(CO)c1 + hydrogen atom ([H])", "enthalpy_of_homolysis_kcal_per_mol": 112.7}
{"bond": "C-H", "radicals_formed": "CSCNC(=O)c1c[c]cc(CO)c1 + hydrogen atom ([H])", "enthalpy_of_homolysis_kcal_per_mol": 112.8}

**CSCNC(=O)c1cccc(N(C)C)c1**

{"bond": "C-S", "radicals_formed": "C[S] + [CH2]NC(=O)c1cccc(N(C)C)c1", "enthalpy_of_homolysis_kcal_per_mol": 67.2}
{"bond": "C-N", "radicals_formed": "C[N]c1cccc(C(=O)NCSC)c1 + methyl radical ([CH3])", "enthalpy_of_homolysis_kcal_per_mol": 71.0}
{"bond": "C-S", "radicals_formed": "methyl radical ([CH3]) + CN(C)c1cccc(C(=O)NC[S])c1", "enthalpy_of_homolysis_kcal_per_mol": 75.1}
{"bond": "C-N", "radicals_formed": "[CH2]SC + CN(C)c1cccc(C([NH])=O)c1", "enthalpy_of_homolysis_kcal_per_mol": 87.9}
{"bond": "C-H", "radicals_formed": "[CH2]N(C)c1cccc(C(=O)NCSC)c1 + hydrogen atom ([H])", "enthalpy_of_homolysis_kcal_per_mol": 90.2}
{"bond": "C-H", "radicals_formed": "CS[CH]NC(=O)c1cccc(N(C)C)c1 + hydrogen atom ([H])", "enthalpy_of_homolysis_kcal_per_mol": 91.2}
{"bond": "C-H", "radicals_formed": "[CH2]SCNC(=O)c1cccc(N(C)C)c1 + hydrogen atom ([H])", "enthalpy_of_homolysis_kcal_per_mol": 94.5}
{"bond": "C-N", "radicals_formed": "CSCNC(=O)c1c[c]ccc1 + C[N]C", "enthalpy_of_homolysis_kcal_per_mol": 95.5}
{"bond": "C-N", "radicals_formed": "CSC[NH] + CN(C)c1cccc([C]=O)c1", "enthalpy_of_homolysis_kcal_per_mol": 96.6}
{"bond": "C-C", "radicals_formed": "CSCN[C]=O + CN(C)c1c[c]ccc1", "enthalpy_of_homolysis_kcal_per_mol": 101.9}
{"bond": "N-H", "radicals_formed": "CSC[N]C(=O)c1cccc(N(C)C)c1 + hydrogen atom ([H])", "enthalpy_of_homolysis_kcal_per_mol": 105.7}
{"bond": "C-H", "radicals_formed": "CSCNC(=O)c1[c]c(N(C)C)ccc1 + hydrogen atom ([H])", "enthalpy_of_homolysis_kcal_per_mol": 110.2}
{"bond": "C-H", "radicals_formed": "CSCNC(=O)c1cc[c]c(N(C)C)c1 + hydrogen atom ([H])", "enthalpy_of_homolysis_kcal_per_mol": 111.5}
{"bond": "C-H", "radicals_formed": "CSCNC(=O)c1[c]ccc(N(C)C)c1 + hydrogen atom ([H])", "enthalpy_of_homolysis_kcal_per_mol": 111.9}
{"bond": "C-H", "radicals_formed": "CSCNC(=O)c1c[c]cc(N(C)C)c1 + hydrogen atom ([H])", "enthalpy_of_homolysis_kcal_per_mol": 112.4}

**CSCNC(=O)c1cccc(NC(C)=O)c1**

{"bond": "C-S", "radicals_formed": "C[S] + [CH2]NC(=O)c1cccc(NC(C)=O)c1", "enthalpy_of_homolysis_kcal_per_mol": 66.8}
{"bond": "C-S", "radicals_formed": "methyl radical ([CH3]) + CC(=O)Nc1cccc(C(=O)NC[S])c1", "enthalpy_of_homolysis_kcal_per_mol": 75.0}
{"bond": "C-N", "radicals_formed": "CSCNC(=O)c1cccc([NH])c1 + acetyl radical (C[C]=O)", "enthalpy_of_homolysis_kcal_per_mol": 83.8}
{"bond": "C-N", "radicals_formed": "[CH2]SC + CC(=O)Nc1cccc(C([NH])=O)c1", "enthalpy_of_homolysis_kcal_per_mol": 88.1}
{"bond": "C-C", "radicals_formed": "CSCNC(=O)c1cccc(N[C]=O)c1 + methyl radical ([CH3])", "enthalpy_of_homolysis_kcal_per_mol": 88.3}
{"bond": "C-H", "radicals_formed": "CS[CH]NC(=O)c1cccc(NC(C)=O)c1 + hydrogen atom ([H])", "enthalpy_of_homolysis_kcal_per_mol": 91.0}
{"bond": "C-H", "radicals_formed": "[CH2]SCNC(=O)c1cccc(NC(C)=O)c1 + hydrogen atom ([H])", "enthalpy_of_homolysis_kcal_per_mol": 94.7}
{"bond": "N-H", "radicals_formed": "CSCNC(=O)c1cccc([N]C(C)=O)c1 + hydrogen atom ([H])", "enthalpy_of_homolysis_kcal_per_mol": 96.9}
{"bond": "C-N", "radicals_formed": "CSC[NH] + CC(=O)Nc1cccc([C]=O)c1", "enthalpy_of_homolysis_kcal_per_mol": 97.0}
{"bond": "C-H", "radicals_formed": "[CH2]C(=O)Nc1cccc(C(=O)NCSC)c1 + hydrogen atom ([H])", "enthalpy_of_homolysis_kcal_per_mol": 97.9}
{"bond": "C-C", "radicals_formed": "CSCN[C]=O + CC(=O)Nc1c[c]ccc1", "enthalpy_of_homolysis_kcal_per_mol": 102.0}
{"bond": "N-H", "radicals_formed": "CSC[N]C(=O)c1cccc(NC(C)=O)c1 + hydrogen atom ([H])", "enthalpy_of_homolysis_kcal_per_mol": 106.0}
{"bond": "C-H", "radicals_formed": "CSCNC(=O)c1[c]c(NC(C)=O)ccc1 + hydrogen atom ([H])", "enthalpy_of_homolysis_kcal_per_mol": 110.0}
{"bond": "C-N", "radicals_formed": "CSCNC(=O)c1c[c]ccc1 + CC([NH])=O", "enthalpy_of_homolysis_kcal_per_mol": 110.4}
{"bond": "C-H", "radicals_formed": "CSCNC(=O)c1[c]ccc(NC(C)=O)c1 + hydrogen atom ([H])", "enthalpy_of_homolysis_kcal_per_mol": 111.4}
{"bond": "C-H", "radicals_formed": "CSCNC(=O)c1c[c]cc(NC(C)=O)c1 + hydrogen atom ([H])", "enthalpy_of_homolysis_kcal_per_mol": 112.9}
{"bond": "C-H", "radicals_formed": "CSCNC(=O)c1cc[c]c(NC(C)=O)c1 + hydrogen atom ([H])", "enthalpy_of_homolysis_kcal_per_mol": 113.2}

**CSCNC(=O)c1cccc(O)c1**

{"bond": "C-S", "radicals_formed": "C[S] + [CH2]NC(=O)c1cccc(O)c1", "enthalpy_of_homolysis_kcal_per_mol": 67.1}
{"bond": "C-S", "radicals_formed": "methyl radical ([CH3]) + O=C(NC[S])c1cccc(O)c1", "enthalpy_of_homolysis_kcal_per_mol": 75.1}
{"bond": "C-N", "radicals_formed": "[CH2]SC + [NH]C(=O)c1cccc(O)c1", "enthalpy_of_homolysis_kcal_per_mol": 88.0}
{"bond": "O-H", "radicals_formed": "CSCNC(=O)c1cccc([O])c1 + hydrogen atom ([H])", "enthalpy_of_homolysis_kcal_per_mol": 88.7}
{"bond": "C-H", "radicals_formed": "CS[CH]NC(=O)c1cccc(O)c1 + hydrogen atom ([H])", "enthalpy_of_homolysis_kcal_per_mol": 91.7}
{"bond": "C-H", "radicals_formed": "[CH2]SCNC(=O)c1cccc(O)c1 + hydrogen atom ([H])", "enthalpy_of_homolysis_kcal_per_mol": 94.6}
{"bond": "C-N", "radicals_formed": "CSC[NH] + O=[C]c1cccc(O)c1", "enthalpy_of_homolysis_kcal_per_mol": 96.8}
{"bond": "C-C", "radicals_formed": "CSCN[C]=O + Oc1c[c]ccc1", "enthalpy_of_homolysis_kcal_per_mol": 101.8}
{"bond": "N-H", "radicals_formed": "CSC[N]C(=O)c1cccc(O)c1 + hydrogen atom ([H])", "enthalpy_of_homolysis_kcal_per_mol": 105.9}
{"bond": "C-H", "radicals_formed": "CSCNC(=O)c1[c]ccc(O)c1 + hydrogen atom ([H])", "enthalpy_of_homolysis_kcal_per_mol": 111.8}
{"bond": "C-O", "radicals_formed": "CSCNC(=O)c1c[c]ccc1 + hydroxyl radical ([OH])", "enthalpy_of_homolysis_kcal_per_mol": 112.0}
{"bond": "C-H", "radicals_formed": "CSCNC(=O)c1[c]c(O)ccc1 + hydrogen atom ([H])", "enthalpy_of_homolysis_kcal_per_mol": 112.5}
{"bond": "C-H", "radicals_formed": "CSCNC(=O)c1c[c]cc(O)c1 + hydrogen atom ([H])", "enthalpy_of_homolysis_kcal_per_mol": 113.0}
{"bond": "C-H", "radicals_formed": "CSCNC(=O)c1cc[c]c(O)c1 + hydrogen atom ([H])", "enthalpy_of_homolysis_kcal_per_mol": 114.1}

**CSCNC(=O)c1cccc(S(C)(=O)=O)c1**

{"bond": "C-S", "radicals_formed": "C[S] + [CH2]NC(=O)c1cccc(S(C)(=O)=O)c1", "enthalpy_of_homolysis_kcal_per_mol": 67.1}
{"bond": "C-S", "radicals_formed": "CSCNC(=O)c1cccc([S](=O)=O)c1 + methyl radical ([CH3])", "enthalpy_of_homolysis_kcal_per_mol": 72.1}
{"bond": "C-S", "radicals_formed": "methyl radical ([CH3]) + CS(=O)(=O)c1cccc(C(=O)NC[S])c1", "enthalpy_of_homolysis_kcal_per_mol": 75.2}
{"bond": "C-S", "radicals_formed": "CSCNC(=O)c1c[c]ccc1 + C[S](=O)=O", "enthalpy_of_homolysis_kcal_per_mol": 82.9}
{"bond": "C-N", "radicals_formed": "[CH2]SC + CS(=O)(=O)c1cccc(C([NH])=O)c1", "enthalpy_of_homolysis_kcal_per_mol": 88.7}
{"bond": "C-H", "radicals_formed": "CS[CH]NC(=O)c1cccc(S(C)(=O)=O)c1 + hydrogen atom ([H])", "enthalpy_of_homolysis_kcal_per_mol": 91.5}
{"bond": "C-H", "radicals_formed": "[CH2]SCNC(=O)c1cccc(S(C)(=O)=O)c1 + hydrogen atom ([H])", "enthalpy_of_homolysis_kcal_per_mol": 94.7}
{"bond": "C-N", "radicals_formed": "CSC[NH] + CS(=O)(=O)c1cccc([C]=O)c1", "enthalpy_of_homolysis_kcal_per_mol": 98.0}
{"bond": "C-C", "radicals_formed": "CSCN[C]=O + CS(=O)(=O)c1c[c]ccc1", "enthalpy_of_homolysis_kcal_per_mol": 101.7}
{"bond": "C-H", "radicals_formed": "[CH2]S(=O)(=O)c1cccc(C(=O)NCSC)c1 + hydrogen atom ([H])", "enthalpy_of_homolysis_kcal_per_mol": 104.3}
{"bond": "N-H", "radicals_formed": "CSC[N]C(=O)c1cccc(S(C)(=O)=O)c1 + hydrogen atom ([H])", "enthalpy_of_homolysis_kcal_per_mol": 106.0}
{"bond": "C-H", "radicals_formed": "CSCNC(=O)c1[c]ccc(S(C)(=O)=O)c1 + hydrogen atom ([H])", "enthalpy_of_homolysis_kcal_per_mol": 112.0}
{"bond": "C-H", "radicals_formed": "CSCNC(=O)c1[c]c(S(C)(=O)=O)ccc1 + hydrogen atom ([H])", "enthalpy_of_homolysis_kcal_per_mol": 112.7}
{"bond": "C-H", "radicals_formed": "CSCNC(=O)c1c[c]cc(S(C)(=O)=O)c1 + hydrogen atom ([H])", "enthalpy_of_homolysis_kcal_per_mol": 113.4}
{"bond": "C-H", "radicals_formed": "CSCNC(=O)c1cc[c]c(S(C)(=O)=O)c1 + hydrogen atom ([H])", "enthalpy_of_homolysis_kcal_per_mol": 114.6}

**CSCNC(=O)c1cccc(S)c1**

{"bond": "C-S", "radicals_formed": "C[S] + [CH2]NC(=O)c1cccc(S)c1", "enthalpy_of_homolysis_kcal_per_mol": 67.1}
{"bond": "C-S", "radicals_formed": "methyl radical ([CH3]) + O=C(NC[S])c1cccc(S)c1", "enthalpy_of_homolysis_kcal_per_mol": 75.1}
{"bond": "S-H", "radicals_formed": "CSCNC(=O)c1cccc([S])c1 + hydrogen atom ([H])", "enthalpy_of_homolysis_kcal_per_mol": 80.8}
{"bond": "C-S", "radicals_formed": "CSCNC(=O)c1c[c]ccc1 + sulfanyl radical ([SH])", "enthalpy_of_homolysis_kcal_per_mol": 87.8}
{"bond": "C-N", "radicals_formed": "[CH2]SC + [NH]C(=O)c1cccc(S)c1", "enthalpy_of_homolysis_kcal_per_mol": 87.9}
{"bond": "C-H", "radicals_formed": "CS[CH]NC(=O)c1cccc(S)c1 + hydrogen atom ([H])", "enthalpy_of_homolysis_kcal_per_mol": 91.0}
{"bond": "C-H", "radicals_formed": "[CH2]SCNC(=O)c1cccc(S)c1 + hydrogen atom ([H])", "enthalpy_of_homolysis_kcal_per_mol": 94.6}
{"bond": "C-N", "radicals_formed": "CSC[NH] + O=[C]c1cccc(S)c1", "enthalpy_of_homolysis_kcal_per_mol": 96.7}
{"bond": "C-C", "radicals_formed": "CSCN[C]=O + Sc1c[c]ccc1", "enthalpy_of_homolysis_kcal_per_mol": 101.2}
{"bond": "N-H", "radicals_formed": "CSC[N]C(=O)c1cccc(S)c1 + hydrogen atom ([H])", "enthalpy_of_homolysis_kcal_per_mol": 105.6}
{"bond": "C-H", "radicals_formed": "CSCNC(=O)c1[c]c(S)ccc1 + hydrogen atom ([H])", "enthalpy_of_homolysis_kcal_per_mol": 111.3}
{"bond": "C-H", "radicals_formed": "CSCNC(=O)c1[c]ccc(S)c1 + hydrogen atom ([H])", "enthalpy_of_homolysis_kcal_per_mol": 111.4}
{"bond": "C-H", "radicals_formed": "CSCNC(=O)c1c[c]cc(S)c1 + hydrogen atom ([H])", "enthalpy_of_homolysis_kcal_per_mol": 113.0}
{"bond": "C-H", "radicals_formed": "CSCNC(=O)c1cc[c]c(S)c1 + hydrogen atom ([H])", "enthalpy_of_homolysis_kcal_per_mol": 113.4}